Enthalpies of isomers, computed (isolated molecules, 298.15 K, machine-learned potential, ±0.2 kcal/mol):

**C14H13N**

isomer: ΔH relative to the lowest isomer listed (kcal/mol)
Cc1ccc([C@@H]2C=C[C@H](C#N)C=C2)cc1: 0.0
Cc1ccc([C@@H]2C=C[C@@H](C#N)C=C2)cc1: 0.3

**C8H7N3S**

C=C[C@H]1C[C@@H](C#N)c2nsnc21: 0.1
C=C[C@H]1C[C@H](C#N)c2nsnc21: 0.0